## Reaction enthalpies from bond strengths, calculated (isolated molecules, 298.15 K, bond dissociation enthalpies in kJ/mol, from a machine-learned potential, ±2 kJ/mol)

CNC(=O)CCc1ccccc1 + OO -> O=C(CCc1ccccc1)NO + CO
Broken: N-C in CNC(=O)CCc1ccccc1 399.5, O-O in OO 209.5
Formed: N-O in O=C(CCc1ccccc1)NO 298.9, C-O in CO 384.1
ΔH = 609.0 - 683.0 = -74.0 kJ/mol